Torsional energies, computed (gas phase, the rest relaxed at each angle, atoms numbered as in the SMILES, hydrogens last, ±0.4 kJ/mol)

C[Si](C)(C)O/C=C/F:

C1-Si2-O5-C6 angle (degrees): relative energy (kJ/mol)
- 0: 2
- 30: 1
- 60: 0
- 90: 1
- 120: 3
- 150: 1
- 180: 0
- 210: 1
- 240: 3
- 270: 1
- 300: 0
- 330: 1

C=C(C)[C@@H]1CC(=O)NC1=O:

C1-C2-C4-C5 angle (degrees): relative energy (kJ/mol)
- 0: 3
- 30: 1
- 60: 8
- 90: 5
- 120: 3
- 150: 11
- 180: 13
- 210: 5
- 240: 0
- 270: 3
- 300: 11
- 330: 8

CS(=O)(=O)c1ccon1:

C1-S2-C5-C6 angle (degrees): relative energy (kJ/mol)
- 0: 22
- 30: 20
- 60: 12
- 90: 6
- 120: 3
- 150: 1
- 180: 0
- 210: 1
- 240: 3
- 270: 6
- 300: 12
- 330: 20